## Conformers (calculated, isolated molecules, atoms numbered as in the SMILES, hydrogens last, from a machine-learned potential, ±0.1 kcal/mol)

### C[C@@H](CC(=O)O)[C@@H]1CSCN[C@@H](Cl)C1

conformer: shape | ΔE (kcal/mol)
1: C1-C2-C3-C4 -165°; C2-C3-C4-O5 9°; C3-C4-O6-H21 -179°; C1-C2-C7-C8 76° | 0.00
2: C1-C2-C3-C4 -169°; C2-C3-C4-O5 -160°; C3-C4-O6-H21 178°; C1-C2-C7-C8 77° | 2.09
3: C1-C2-C3-C4 61°; C2-C3-C4-O5 66°; C3-C4-O6-H21 179°; C1-C2-C7-C8 -166° | 2.30
4: C1-C2-C3-C4 -69°; C2-C3-C4-O5 -17°; C3-C4-O6-H21 178°; C1-C2-C7-C8 -68° | 4.84
5: C1-C2-C3-C4 -176°; C2-C3-C4-O5 -106°; C3-C4-O6-H21 -179°; C1-C2-C7-C8 -75° | 5.01

### C[C@@H](CC(=O)O)[C@H]1CSCN[C@@H](Cl)C1

1: C1-C2-C3-C4 -166°; C2-C3-C4-O5 17°; C3-C4-O6-H21 -178°; C1-C2-C7-C8 -53° | 0.00
2: C1-C2-C3-C4 -157°; C2-C3-C4-O5 38°; C3-C4-O6-H21 -177°; C1-C2-C7-C8 168° | 0.72
3: C1-C2-C3-C4 -59°; C2-C3-C4-O5 117°; C3-C4-O6-H21 180°; C1-C2-C7-C8 168° | 0.74
4: C1-C2-C3-C4 73°; C2-C3-C4-O5 87°; C3-C4-O6-H21 178°; C1-C2-C7-C8 57° | 1.45

### C[C@@H](CC(=O)O)[C@H]1CSCN[C@H](Cl)C1

1: C1-C2-C3-C4 -56°; C2-C3-C4-O5 117°; C3-C4-O6-H21 -180°; C1-C2-C7-C8 58° | 0.00
2: C1-C2-C3-C4 68°; C2-C3-C4-O5 -3°; C3-C4-O6-H21 180°; C1-C2-C7-C8 61° | 0.18
3: C1-C2-C3-C4 66°; C2-C3-C4-O5 -77°; C3-C4-O6-H21 -179°; C1-C2-C7-C8 55° | 0.51
4: C1-C2-C3-C4 -72°; C2-C3-C4-O5 -13°; C3-C4-O6-H21 178°; C1-C2-C7-C8 -69° | 1.18
5: C1-C2-C3-C4 -68°; C2-C3-C4-O5 107°; C3-C4-O6-H21 179°; C1-C2-C7-C8 159° | 1.37

### C=C(CO/C=C\c1ccncc1)SC

1: C1-C2-C3-O4 127°; C2-C3-O4-C5 -64°; C3-O4-C5-C6 170°; C5-C6-C7-C8 -170°; C1-C2-S13-C14 150° | 0.00
2: C1-C2-C3-O4 126°; C2-C3-O4-C5 -67°; C3-O4-C5-C6 169°; C5-C6-C7-C8 -177°; C1-C2-S13-C14 149° | 0.05
3: C1-C2-C3-O4 -115°; C2-C3-O4-C5 64°; C3-O4-C5-C6 -168°; C5-C6-C7-C8 170°; C1-C2-S13-C14 143° | 0.25
4: C1-C2-C3-O4 -127°; C2-C3-O4-C5 -177°; C3-O4-C5-C6 160°; C5-C6-C7-C8 4°; C1-C2-S13-C14 -148° | 0.53
5: C1-C2-C3-O4 126°; C2-C3-O4-C5 172°; C3-O4-C5-C6 -166°; C5-C6-C7-C8 180°; C1-C2-S13-C14 150° | 0.57